**Vibrations, calculated (gas phase, harmonic)**

C=CCBCCc1ccccc1, C11H15B:

Harmonic vibrations (cm^-1): 44, 50, 60, 77, 143, 175, 212, 261, 309, 353, 396, 410, 429, 498, 551, 622, 628, 649, 711, 755, 784, 796, 859, 874, 886, 918, 930, 940, 981, 986, 999, 1003, 1016, 1020, 1026, 1043, 1051, 1100, 1136, 1157, 1168, 1173, 1198, 1202, 1226, 1236, 1324, 1329, 1351, 1363, 1372, 1437, 1445, 1485, 1486, 1498, 1533, 1631, 1653, 1656, 2589, 2977, 3035, 3046, 3084, 3084, 3143, 3148, 3163, 3169, 3172, 3183, 3191, 3204, 3240
Zero-point energy: 6.263 eV
Entropy at 298.15 K (vibrations below 60 cm^-1 counted as 60): 455.3 J/(mol K)
Rotational constants (GHz): 1.389, 0.734, 0.606

C=CCBCCl, C4H8BCl:

Harmonic vibrations (cm^-1): 77, 93, 159, 206, 245, 429, 461, 609, 635, 686, 819, 870, 907, 929, 946, 993, 1034, 1050, 1137, 1155, 1198, 1227, 1270, 1322, 1430, 1445, 1481, 1653, 2614, 3059, 3101, 3118, 3148, 3169, 3182, 3244
Zero-point energy: 3.044 eV
Entropy at 298.15 K (vibrations below 60 cm^-1 counted as 60): 357.6 J/(mol K)
Rotational constants (GHz): 5.409, 1.556, 1.485